# Computed enthalpies of isomers (isolated molecules, 298.15 K, ±0.3 kcal/mol)

## C5H6F3NO3

{"isomer": "NCC(=O)/C=C(\\O)OC(F)(F)F", "delta_h_relative_to_the_lowest_isomer_listed_kcal_per_mol": 0.0}
{"isomer": "NCC(=O)/C=C(/O)OC(F)(F)F", "delta_h_relative_to_the_lowest_isomer_listed_kcal_per_mol": 14.0}

## C15H18N4S

{"isomer": "CN(C)c1ccnnc1/C=N/[C@H]1CCCc2cscc21", "delta_h_relative_to_the_lowest_isomer_listed_kcal_per_mol": 0.0}
{"isomer": "CN(C)c1ccnnc1/C=N\\[C@H]1CCCc2cscc21", "delta_h_relative_to_the_lowest_isomer_listed_kcal_per_mol": 3.4}

## C7H6N6O7

{"isomer": "COC(=O)O/N=C(\\C=O)NC(=O)OC(=O)c1nnn[nH]1", "delta_h_relative_to_the_lowest_isomer_listed_kcal_per_mol": 0.0}
{"isomer": "COC(=O)O/N=C(/C=O)NC(=O)OC(=O)c1nnn[nH]1", "delta_h_relative_to_the_lowest_isomer_listed_kcal_per_mol": 0.8}